Calculated geometry (gas phase, Å, at the energy minimum)

CO[C@]12[C@H](/C=N/O)NCN[C@@H](F)[C@H]1CCN2C(F)(F)F, C10H16F4N4O2

36
C10H16F4N4O2
N -2.72 -0.92 -0.27
H 1.33 -2.41 -1.12
C 0.63 -2.63 -0.31
C 0.24 -0.24 -0.01
H -1.19 -1.13 1.93
C -0.46 0.57 1.12
H -0.32 1.88 -1.77
O 0.46 -1.51 0.55
F 3.24 -1.12 -0.47
N 0.77 2.26 2.26
C -2.77 -0.24 1.04
H 1.96 -0.02 -2.46
N -1.53 -0.19 1.75
H -2.44 -0.59 -2.26
H -0.19 0.85 -3.20
C 1.52 0.77 -1.84
H -0.32 -1.15 -1.85
O 1.61 2.51 3.36
H 1.78 3.45 3.28
H 0.81 0.33 2.95
H 2.08 1.69 -1.99
H -0.32 -2.96 -0.72
F 3.66 0.95 -0.18
H -3.14 0.78 0.94
N 1.51 0.41 -0.42
F -2.52 1.16 -1.31
C 0.46 1.03 2.20
C 2.74 0.02 0.09
C -2.10 -0.18 -1.31
C -0.57 -0.22 -1.33
C 0.04 0.92 -2.13
F 2.73 -0.19 1.39
H 1.05 -3.41 0.31
H -3.66 -1.16 -0.55
H -3.49 -0.80 1.64
H -0.89 1.47 0.66

Rotational constants (GHz): 0.472, 0.313, 0.257

CC(=O)NC[C@H](N=O)c1ccccc1, C10H12N2O2

26
C10H12N2O2
N 0.66 -2.16 -0.77
H -0.41 4.44 -0.07
H 3.10 -3.34 -2.44
C -1.92 1.09 1.10
C -0.06 2.35 0.23
O 2.23 -0.92 -1.80
H 2.23 -4.13 -1.12
H 1.27 0.14 0.45
C -0.60 1.14 0.65
H -3.71 2.21 1.49
O -0.40 -1.86 1.92
H 0.45 -3.02 -0.29
C 0.22 -0.13 0.57
H -0.22 -0.43 -1.49
H -2.74 4.36 0.74
H -1.23 -1.39 -0.40
H -2.35 0.15 1.44
C -2.15 3.46 0.71
C -0.22 -1.03 -0.58
C 2.74 -3.22 -1.42
C -2.69 2.25 1.13
C -0.83 3.51 0.26
H 3.61 -3.07 -0.78
H 0.96 2.39 -0.12
N 0.15 -0.78 1.92
C 1.87 -2.00 -1.35

Rotational constants (GHz): 1.446, 0.375, 0.322

CC(=O)c1nnc(NO)nc1F, C5H5FN4O2

17
C5H5FN4O2
N 1.83 0.24 0.89
N 0.50 -1.37 -0.29
H -3.45 1.89 -0.92
O 2.33 -3.18 0.07
N 2.63 -1.85 0.38
C 1.61 -0.97 0.34
H 1.43 -3.12 -0.30
N -0.48 -0.49 -0.42
C -1.51 1.66 -0.13
O -1.47 2.79 0.29
H -3.08 0.23 -0.37
H 3.26 -1.80 1.17
C -0.35 0.73 0.06
C 0.85 1.07 0.74
F 1.00 2.26 1.27
H -2.40 0.80 -1.88
C -2.70 1.11 -0.88

Rotational constants (GHz): 2.022, 0.607, 0.469

ONc1ccnc2cccnc12, C8H7N3O

19
C8H7N3O
H -0.24 -2.41 1.97
N -1.04 0.86 1.73
H 0.94 -1.96 -1.43
C 0.14 0.11 -0.27
N 1.00 -2.13 -0.43
H 1.44 -3.86 0.14
C 0.50 1.54 -2.01
C -0.92 -0.37 2.19
H -1.36 -0.56 3.16
H -0.19 3.58 -1.79
C -0.51 1.09 0.50
N 0.63 0.33 -1.52
O 0.62 -3.46 -0.15
C -0.29 -1.43 1.52
H -1.12 3.16 0.51
H 0.89 1.70 -3.01
C -0.12 2.61 -1.32
C 0.27 -1.20 0.29
C -0.63 2.38 -0.07

Rotational constants (GHz): 1.682, 0.854, 0.570

C#CC[C@H](O)CC(=O)Cc1ccco1, C11H12O3

26
C11H12O3
C -0.30 -0.88 -0.49
C 0.43 -1.50 -1.67
C -0.55 -0.94 2.08
C 0.02 -1.56 0.82
H -0.10 -1.46 2.93
H -0.98 -0.92 -3.17
H 1.51 -1.42 -1.50
C 0.93 2.30 2.17
C 0.45 0.61 -2.98
H -0.65 3.79 2.28
H 0.35 -3.31 -1.05
H 0.61 -1.32 -3.79
C 0.09 -0.80 -2.98
H -1.63 -1.14 2.09
O 0.07 -2.86 -1.85
H 1.89 2.78 2.16
H -0.06 0.18 -0.41
C -0.34 2.76 2.23
O 0.68 -2.58 0.87
C 0.75 1.78 -2.94
H -1.38 -0.94 -0.65
C -0.34 0.52 2.16
O 0.95 0.94 2.13
H -2.25 1.56 2.26
C -1.18 1.59 2.22
H 1.01 2.81 -2.93

Rotational constants (GHz): 0.916, 0.472, 0.344

CC(=O)c1cccc(CN)c1CN, C10H14N2O

27
C10H14N2O
C -1.07 0.23 -1.39
H 2.11 2.22 1.38
H 0.94 3.45 -0.11
H 1.76 -2.03 1.60
C 0.51 -3.61 0.01
C -0.00 0.18 -0.32
H -1.04 3.28 1.13
N -2.39 0.46 -0.81
H -0.04 -4.40 -0.50
H -0.85 1.06 -2.06
H -1.80 2.44 -0.03
C 0.18 2.72 -0.39
C 0.41 -1.05 0.24
C 2.06 0.09 1.59
H 0.62 -3.90 1.06
H 1.51 -3.50 -0.41
C 0.62 1.36 0.11
C 1.45 -1.08 1.18
H 2.86 0.06 2.32
N -1.11 3.17 0.13
C -0.28 -2.33 -0.08
H 0.13 2.73 -1.48
H -2.65 -0.38 -0.31
H -1.02 -0.68 -1.99
C 1.64 1.30 1.06
H -3.07 0.57 -1.55
O -1.46 -2.36 -0.38

Rotational constants (GHz): 1.174, 0.678, 0.458